Conformers (calculated, gas phase, atoms numbered as in the SMILES, hydrogens last, ±0.1 kcal/mol):

**NC(=O)[C@H](Br)CCl**

conformer,shape,energy above the lowest (kcal/mol)
1,H8-N1-C2-O3 -175°; N1-C2-C4-Br5 6°; C2-C4-C6-Cl7 63°,0.00
2,H8-N1-C2-O3 -168°; N1-C2-C4-Br5 -87°; C2-C4-C6-Cl7 -71°,0.44
3,H8-N1-C2-O3 178°; N1-C2-C4-Br5 1°; C2-C4-C6-Cl7 -167°,0.51
4,H8-N1-C2-O3 10°; N1-C2-C4-Br5 57°; C2-C4-C6-Cl7 -60°,1.44

**O=C(O[C@]12CCC[C@H]1CC2)c1ccccc1**

conformer,shape,energy above the lowest (kcal/mol)
1,O1-C2-O3-C4 0°; C2-O3-C4-C5 -72°; O1-C2-C11-C12 -1°,0.00
2,O1-C2-O3-C4 -1°; C2-O3-C4-C5 71°; O1-C2-C11-C12 0°,0.13
3,O1-C2-O3-C4 0°; C2-O3-C4-C5 -77°; O1-C2-C11-C12 0°,1.41
4,O1-C2-O3-C4 0°; C2-O3-C4-C5 171°; O1-C2-C11-C12 1°,2.58

**O=C(O[C@]12CCC[C@@H]1CC2)c1ccccc1**

conformer,shape,energy above the lowest (kcal/mol)
1,O1-C2-O3-C4 -1°; C2-O3-C4-C5 -80°; O1-C2-C11-C12 179°,0.00
2,O1-C2-O3-C4 2°; C2-O3-C4-C5 -80°; O1-C2-C11-C12 0°,0.02
3,O1-C2-O3-C4 3°; C2-O3-C4-C5 20°; O1-C2-C11-C12 1°,7.06

**N[C@H](C(=O)O)C(=O)NC[C@@H]1CO1**

conformer,shape,energy above the lowest (kcal/mol)
1,H13-N1-C2-C3 -5°; N1-C2-C3-O4 13°; C2-C3-O5-H16 12°; N1-C2-C6-O7 178°; C2-C6-N8-C9 176°; hydrogen bond N1-H···O4 2.13 Å; hydrogen bond O5-H···O7 1.74 Å; hydrogen bond N8-H···N1 2.13 Å,0.00
2,H13-N1-C2-C3 130°; N1-C2-C3-O4 175°; C2-C3-O5-H16 0°; N1-C2-C6-O7 -13°; C2-C6-N8-C9 180°; hydrogen bond N1-H···O7 2.06 Å; hydrogen bond O5-H···N1 1.86 Å; hydrogen bond N8-H···O4 2.07 Å,1.07
3,H13-N1-C2-C3 129°; N1-C2-C3-O4 176°; C2-C3-O5-H16 0°; N1-C2-C6-O7 -11°; C2-C6-N8-C9 -178°; hydrogen bond N1-H···O7 2.06 Å; hydrogen bond O5-H···N1 1.87 Å; hydrogen bond N8-H···O4 2.05 Å,1.22
4,H13-N1-C2-C3 -111°; N1-C2-C3-O4 175°; C2-C3-O5-H16 0°; N1-C2-C6-O7 -13°; C2-C6-N8-C9 180°; hydrogen bond N1-H···O7 2.07 Å; hydrogen bond O5-H···N1 1.87 Å; hydrogen bond N8-H···O4 2.05 Å,1.90
5,H13-N1-C2-C3 0°; N1-C2-C3-O4 13°; C2-C3-O5-H16 13°; N1-C2-C6-O7 178°; C2-C6-N8-C9 177°; hydrogen bond N1-H···O4 2.14 Å; hydrogen bond O5-H···O7 1.73 Å; hydrogen bond N8-H···N1 2.11 Å,2.44

**C#CNS(=O)(=O)[C@H]1CCCNCC1**

conformer,shape,energy above the lowest (kcal/mol)
1,C2-N3-S4-O5 -36°; N3-S4-C7-C8 64°,0.00
2,C2-N3-S4-O5 150°; N3-S4-C7-C8 -59°,0.17
3,C2-N3-S4-O5 -154°; N3-S4-C7-C8 -61°,0.21
4,C2-N3-S4-O5 -153°; N3-S4-C7-C8 -61°,0.78
5,C2-N3-S4-O5 35°; N3-S4-C7-C8 174°,0.90

**CC[C@H]1CCC[C@H](CC(C)=O)C1**

conformer,shape,energy above the lowest (kcal/mol)
1,C1-C2-C3-C4 171°; C6-C7-C8-C9 167°; C7-C8-C9-C10 169°; C2 on C3 equatorial; C8 on C7 axial,0.00
2,C1-C2-C3-C4 -64°; C6-C7-C8-C9 152°; C7-C8-C9-C10 80°; C2 on C3 equatorial; C8 on C7 axial,3.58
3,C1-C2-C3-C4 64°; C6-C7-C8-C9 -73°; C7-C8-C9-C10 -99°; C2 on C3 equatorial; C8 on C7 axial,3.73
4,C1-C2-C3-C4 -70°; C6-C7-C8-C9 70°; C7-C8-C9-C10 -165°; C2 on C3 axial; C8 on C7 equatorial,3.85
5,C1-C2-C3-C4 178°; C6-C7-C8-C9 172°; C7-C8-C9-C10 166°,4.25